Computed heats of reaction (isolated molecules, 298.15 K, ±3 kJ/mol):

| reaction | type | ΔH (kJ/mol) | Gibbs energy of reaction (kJ/mol) |
| --- | --- | --- | --- |
| CP(C)C=CC(=O)OCc1ccc(F)cc1 + O (water) ⇌ CP(C)C=CC(=O)O + OCc1ccc(F)cc1 | hydrolysis of the C(=O)-O bond | 26 | 13 |
| CP(C)COC(=O)C=CC(C)(C)C + O (water) ⇌ CP(C)COC(=O)CC(O)C(C)(C)C | addition of water to the C=C bond | -41 | 6 |
| CS(=O)C=CC(=O)OCC(F)F + ClCl (chlorine) ⇌ CS(=O)C=CC(=O)OC(Cl)C(F)F + Cl (hydrogen chloride) | chlorination of a saturated carbon | -113 | -111 |
| CS(=O)C=CC(=O)OCCCO + C=CC=C (1,3-butadiene) ⇌ CS(=O)C1CC=CCC1C(=O)OCCCO | Diels-Alder reaction with 1,3-butadiene | -158 | -95 |
| CSC=CC(=O)OCC(F)(F)F + Br (hydrogen bromide) ⇌ CSCC(Br)C(=O)OCC(F)(F)F | addition of hydrogen bromide to the C=C bond | -43 | 4 |
| CSC=CC(=O)OCOC(C)=O + Cl (hydrogen chloride) ⇌ CSC(Cl)CC(=O)OCOC(C)=O | addition of hydrogen chloride to the C=C bond | -42 | 7 |
| CSC=CC(=O)OCc1ccc(C#N)cc1 + [H][H] (hydrogen) ⇌ CSCCC(=O)OCc1ccc(C#N)cc1 | hydrogenation of the C=C bond | -107 | -70 |
| CSC=CC(=O)OCc1ccncc1 + ClCl (chlorine) ⇌ CSC=CC(=O)OCc1ccnc(Cl)c1 + Cl (hydrogen chloride) | chlorination of the aromatic ring | -129 | -125 |
| CSCOC(=O)C=CCCO + O (water) ⇌ CSCOC(=O)C(O)CCCO | addition of water to the C=C bond | -30 | 20 |
| CSCOC(=O)C=Cc1ccc(N)cc1 + Cl (hydrogen chloride) ⇌ CSCOC(=O)C(Cl)Cc1ccc(N)cc1 | addition of hydrogen chloride to the C=C bond | -33 | 14 |
| C[Si](C)(C)COC(=O)C=CBr + Cl (hydrogen chloride) ⇌ C[Si](C)(C)COC(=O)C(Cl)CBr | addition of hydrogen chloride to the C=C bond | -55 | -8 |
| Cc1ccc(C=CC(=O)OCCN)cc1 + Cl (hydrogen chloride) ⇌ Cc1ccc(CC(Cl)C(=O)OCCN)cc1 | addition of hydrogen chloride to the C=C bond | -40 | 9 |